Electron affinities of radicals (calculated, isolated molecules, 298.15 K, from a machine-learned potential, ±0.5 kcal/mol)

| radical | anion | electron affinity (kcal/mol) |
| --- | --- | --- |
| [CH2]C(=O)Oc1ccc(N(C)C)nn1 | [CH2-]C(=O)Oc1ccc(N(C)C)nn1 | 54.0 |
| [CH2]C(=O)c1ccc(Br)nn1 | [CH2-]C(=O)c1ccc(Br)nn1 | 56.9 |
| [CH2]C(=O)Oc1ccc(O)nn1 | [CH2-]C(=O)Oc1ccc(O)nn1 | 57.0 |
| [CH2]C(=O)Oc1ccc(S)nn1 | [CH2-]C(=O)Oc1ccc(S)nn1 | 59.5 |
| [CH2]C(=O)Oc1ccc(OC(C)=O)nn1 | [CH2-]C(=O)Oc1ccc(OC(C)=O)nn1 | 60.7 |
| [CH2]C(=O)Oc1ccc([N+](=O)[O-])nn1 | [CH2-]C(=O)Oc1ccc([N+](=O)[O-])nn1 | 69.6 |
| CC(=O)Oc1ccc([S])nn1 | CC(=O)Oc1ccc([S-])nn1 | 70.9 |
| CC(=O)Oc1ccc([O])nn1 | CC(=O)Oc1ccc([O-])nn1 | 76.0 |